**Proton affinities, computed (isolated molecules, 298.15 K, ±2 kJ/mol)**

**COC(COC(F)(F)F)OC**

ion formed: atom | proton affinity (kJ/mol)
COC(COC(F)(F)F)[OH+]C: O | 810.8

**COC(COc1ccccc1)(OC)C(C)C**

COC(COc1ccccc1)([OH+]C)C(C)C: O | 866.6
COC(C[OH+]c1ccccc1)(OC)C(C)C: O | 847.5

**COC(COc1ccccc1)(OC)[N+](=O)[O-]**

COC(COc1ccccc1)([OH+]C)[N+](=O)[O-]: O | 800.1

**COC(COc1ccccc1)OC**

COC(COc1ccccc1)[OH+]C: O | 842.7
COC(C[OH+]c1ccccc1)OC: O | 837.4

**COC(CS(C)(=O)=O)(OC)SC**

COC(CS(C)(=O)=O)(OC)[SH+]C: S | 868.7
COC(CS(C)(=O)=O)([OH+]C)SC: O | 865.3
COC(CS(C)(=O)=[OH+])(OC)SC: O | 863.3

**COC(CS(C)(=O)=O)(OC)c1ccco1**

COC(CS(C)(=O)=O)([OH+]C)c1ccco1: O | 876.1
COC(CS(C)(=O)=[OH+])(OC)c1ccco1: O | 864.8

**COC(CS(C)(=O)=O)OC**

COC(CS(C)(=O)=[OH+])OC: O | 858.4
COC(CS(C)(=O)=O)[OH+]C: O | 850.8

**COC(CS(C)=O)(OC)SC**

COC(CS(C)=[OH+])(OC)SC: O | 932.8
COC(CS(C)=O)(OC)[SH+]C: S | 876.1